## Conformers, computed (isolated molecules, atoms numbered as in the SMILES, hydrogens last, ±0.1 kcal/mol)

### OCC[C@H]1CCCC[C@]2(CC3CCCCCC3)C[C@@H]12

conformer: shape, energy above the lowest (kcal/mol)
- 1: H20-O1-C2-C3 179°; O1-C2-C3-C4 179°; C2-C3-C4-C5 169°; C8-C9-C10-C11 -58°; C9-C10-C11-C12 175°, 0.00
- 2: H20-O1-C2-C3 178°; O1-C2-C3-C4 177°; C2-C3-C4-C5 67°; C8-C9-C10-C11 -60°; C9-C10-C11-C12 -54°, 0.26
- 3: H20-O1-C2-C3 59°; O1-C2-C3-C4 179°; C2-C3-C4-C5 169°; C8-C9-C10-C11 -94°; C9-C10-C11-C12 57°, 1.51
- 4: H20-O1-C2-C3 179°; O1-C2-C3-C4 -61°; C2-C3-C4-C5 93°; C8-C9-C10-C11 -93°; C9-C10-C11-C12 -175°, 2.01
- 5: H20-O1-C2-C3 70°; O1-C2-C3-C4 -62°; C2-C3-C4-C5 173°; C8-C9-C10-C11 -58°; C9-C10-C11-C12 171°, 3.03

### OCC[C@H]1CCCC[C@@]2(CC3CCCCCC3)C[C@@H]12

- 1: H20-O1-C2-C3 -179°; O1-C2-C3-C4 -58°; C2-C3-C4-C5 168°; C8-C9-C10-C11 -54°; C9-C10-C11-C12 -58°, 0.00
- 2: H20-O1-C2-C3 178°; O1-C2-C3-C4 68°; C2-C3-C4-C5 -74°; C8-C9-C10-C11 -53°; C9-C10-C11-C12 -58°, 0.96
- 3: H20-O1-C2-C3 62°; O1-C2-C3-C4 57°; C2-C3-C4-C5 65°; C8-C9-C10-C11 -90°; C9-C10-C11-C12 -176°, 2.71
- 4: H20-O1-C2-C3 -63°; O1-C2-C3-C4 -60°; C2-C3-C4-C5 163°; C8-C9-C10-C11 -58°; C9-C10-C11-C12 -58°, 3.01
- 5: H20-O1-C2-C3 179°; O1-C2-C3-C4 61°; C2-C3-C4-C5 143°; C8-C9-C10-C11 -95°; C9-C10-C11-C12 -178°, 3.14

### CS(=O)(=O)[C@]12CCC[C@H]1[C@H](C(F)F)OCC2

- 1: C1-S2-C5-C6 165°; C9-C10-C11-F12 -54°, 0.00
- 2: C1-S2-C5-C6 66°; C9-C10-C11-F12 164°; S2 on C5 axial; C6 on C5 equatorial; C8 on C9 axial; C11 on C10 axial, 0.44
- 3: C1-S2-C5-C6 -51°; C9-C10-C11-F12 176°; S2 on C5 axial; C6 on C5 equatorial; C8 on C9 axial; C11 on C10 axial, 0.51
- 4: C1-S2-C5-C6 -53°; C9-C10-C11-F12 52°, 2.19
- 5: C1-S2-C5-C6 51°; C9-C10-C11-F12 51°, 2.55